Reaction enthalpies from bond strengths (computed, gas phase, 298.15 K, bond dissociation enthalpies in kJ/mol, ±1.9 kJ/mol):

CC1(S(C)(=O)=O)OCCO1 + hydrogen chloride (Cl) -> CC1(S(C)(=O)=O)OCC(Cl)O1 + hydrogen ([H][H]): ΔH 53.9 kJ/mol
  broken: C-H in CC1(S(C)(=O)=O)OCCO1 405.8, Cl-H in hydrogen chloride (Cl) 431.1
  formed: C-Cl in CC1(S(C)(=O)=O)OCC(Cl)O1 347.6, H-H in hydrogen ([H][H]) 435.4

OOC[SiH3] + methane (C) -> methanol (CO) + OC[SiH3]: ΔH -195.7 kJ/mol
  broken: O-O in OOC[SiH3] 156.6, C-H in methane (C) 438.0
  formed: O-C in methanol (CO) 384.1, O-H in OC[SiH3] 406.2

C=CNC(C)=O + hydrogen peroxide (OO) -> CC(=O)NO + vinyl alcohol (C=CO): ΔH -83.2 kJ/mol
  broken: N-C in C=CNC(C)=O 460.2, O-O in hydrogen peroxide (OO) 209.5
  formed: N-O in CC(=O)NO 294.1, C-O in vinyl alcohol (C=CO) 458.8